**Enthalpies of isomers of C10H13N3 (calculated, isolated molecules, 298.15 K, ±0.02 eV)**

isomer: ΔH relative to the lowest isomer listed (eV)
c1nncc2c1N[C@H]1CCCC[C@@H]21: 1.353
c1cnc2c(c1)[C@H]1CCNC[C@H]1N2: 0.393
CC[C@](N)(C#N)c1ccc(N)cc1: 0.357
Cc1nc2ccc(CN)cc2n1C: 0.000